## Geometry and vibrations of O=C(S)CC(=O)c1ccco1, C7H6O3S, calculated (gas phase, Å, at the energy minimum)

17
C7H6O3S
O -0.5544 3.0721 0.2107
C -0.6821 2.1754 1.0004
S 0.0351 2.3036 2.6214
C -1.4711 0.9085 0.6877
C -0.6253 -0.3380 0.8582
O -0.5814 -0.9372 1.9167
C 0.1717 -0.7759 -0.2817
C 1.0589 -1.8033 -0.4207
C 1.5495 -1.7249 -1.7521
C 0.9256 -0.6569 -2.3202
O 0.0834 -0.0672 -1.4456
H -0.3346 1.0857 3.0417
H -2.2998 0.8348 1.3895
H -1.8356 1.0123 -0.3306
H 1.3153 -2.5105 0.3474
H 2.2682 -2.3679 -2.2268
H 0.9764 -0.2105 -3.2959

Harmonic vibrations (cm^-1): 21, 51, 62, 153, 180, 193, 319, 382, 398, 432, 494, 555, 576, 608, 641, 677, 776, 783, 859, 898, 908, 915, 929, 981, 1030, 1054, 1100, 1123, 1187, 1215, 1263, 1278, 1340, 1426, 1465, 1509, 1616, 1720, 1757, 2683, 3083, 3158, 3266, 3277, 3292
Zero-point energy: 309 kJ/mol
Entropy at 298.15 K (vibrations below 60 cm^-1 counted as 60): 423.6 J/(mol K)
Rotational constants (GHz): 1.832, 0.613, 0.527